A relaxed molecule: calculated positions (Å); atoms in the order of the SMILES, hydrogens last

# C=C[C@@H](N/C=C\Br)c1ccc([N+](=O)[O-])cc1

atom  x (Å)   y (Å)   z (Å)
C1    1.850   0.101   3.028
C2    1.428   -0.504  1.920
C3    1.216   0.209   0.615
N4    2.049   -0.425  -0.399
C5    2.085   0.136   -1.660
C6    3.090   0.044   -2.535
Br7   4.689   -0.852  -2.096
C8    -0.249  0.142   0.231
C9    -0.767  -0.972  -0.431
C10   -2.120  -1.047  -0.730
C11   -2.942  0.005   -0.359
N12   -4.373  -0.066  -0.678
O13   -4.777  -1.069  -1.246
O14   -5.073  0.882   -0.355
C15   -2.458  1.125   0.299
C16   -1.103  1.183   0.591
H17   2.074   1.159   3.038
H18   1.975   -0.444  3.952
H19   1.205   -1.566  1.917
H20   1.483   1.264   0.754
H21   2.957   -0.709  -0.057
H22   1.186   0.653   -1.969
H23   3.052   0.445   -3.531
H24   -0.101  -1.771  -0.723
H25   -2.542  -1.897  -1.243
H26   -3.133  1.923   0.565
H27   -0.704  2.048   1.104